Conformers, calculated (isolated molecules, atoms numbered as in the SMILES, hydrogens last, ±0.4 kJ/mol):

**O/N=C\c1nc2c(o1)CCC2**

conformer,shape,relative energy (kJ/mol)
1,H12-O1-N2-C3 0°; N2-C3-C4-N5 0°; hydrogen bond O1-H···N5 1.81 Å,0.0
2,H12-O1-N2-C3 180°; N2-C3-C4-N5 -180°,11.6
3,H12-O1-N2-C3 -180°; N2-C3-C4-N5 0°,16.8
4,H12-O1-N2-C3 0°; N2-C3-C4-N5 179°,20.8

**O/N=C/c1nc2oncc2c2ccccc12**

conformer,shape,relative energy (kJ/mol)
1,H17-O1-N2-C3 180°; N2-C3-C4-N5 179°,0.0
2,H17-O1-N2-C3 -180°; N2-C3-C4-N5 28°,13.5

**O/N=C/c1ncc(CC[C@@H]2CC[C@@H]3NCO[C@@H]23)cn1**

conformer,shape,relative energy (kJ/mol)
1,H20-O1-N2-C3 -180°; N2-C3-C4-N5 1°; C6-C7-C8-C9 83°; C7-C8-C9-C10 65°; C8-C9-C10-C11 177°,0.0
2,H20-O1-N2-C3 179°; N2-C3-C4-N5 178°; C6-C7-C8-C9 81°; C7-C8-C9-C10 64°; C8-C9-C10-C11 178°,0.3
3,H20-O1-N2-C3 180°; N2-C3-C4-N5 -3°; C6-C7-C8-C9 80°; C7-C8-C9-C10 64°; C8-C9-C10-C11 178°,5.3
4,H20-O1-N2-C3 180°; N2-C3-C4-N5 180°; C6-C7-C8-C9 86°; C7-C8-C9-C10 179°; C8-C9-C10-C11 179°,5.7

**O/N=C/c1ncc(CC[C@@H]2CC[C@H]3NCO[C@H]23)cn1**

conformer,shape,relative energy (kJ/mol)
1,H20-O1-N2-C3 180°; N2-C3-C4-N5 -3°; C6-C7-C8-C9 80°; C7-C8-C9-C10 54°; C8-C9-C10-C11 180°,0.0
2,H20-O1-N2-C3 -180°; N2-C3-C4-N5 1°; C6-C7-C8-C9 -85°; C7-C8-C9-C10 -179°; C8-C9-C10-C11 -170°,2.0
3,H20-O1-N2-C3 -180°; N2-C3-C4-N5 1°; C6-C7-C8-C9 94°; C7-C8-C9-C10 -178°; C8-C9-C10-C11 -169°,2.1
4,H20-O1-N2-C3 180°; N2-C3-C4-N5 1°; C6-C7-C8-C9 -80°; C7-C8-C9-C10 -63°; C8-C9-C10-C11 -67°,5.4
5,H20-O1-N2-C3 -180°; N2-C3-C4-N5 -179°; C6-C7-C8-C9 108°; C7-C8-C9-C10 -60°; C8-C9-C10-C11 -67°,5.5

**O/N=C\c1ncc(CC[C@@H]2CC[C@@H]3NCO[C@H]23)cn1**

conformer,shape,relative energy (kJ/mol)
1,H20-O1-N2-C3 1°; N2-C3-C4-N5 -1°; C6-C7-C8-C9 64°; C7-C8-C9-C10 58°; C8-C9-C10-C11 177°; hydrogen bond O1-H···N5 1.76 Å,0.0
2,H20-O1-N2-C3 0°; N2-C3-C4-N5 0°; C6-C7-C8-C9 116°; C7-C8-C9-C10 -64°; C8-C9-C10-C11 -165°; hydrogen bond O1-H···N5 1.76 Å,1.3
3,H20-O1-N2-C3 0°; N2-C3-C4-N5 0°; C6-C7-C8-C9 83°; C7-C8-C9-C10 180°; C8-C9-C10-C11 177°; hydrogen bond O1-H···N5 1.76 Å,3.6
4,H20-O1-N2-C3 0°; N2-C3-C4-N5 180°; C6-C7-C8-C9 -119°; C7-C8-C9-C10 56°; C8-C9-C10-C11 176°; hydrogen bond O1-H···N19 1.76 Å,4.1
5,H20-O1-N2-C3 0°; N2-C3-C4-N5 -179°; C6-C7-C8-C9 123°; C7-C8-C9-C10 -66°; C8-C9-C10-C11 -170°; hydrogen bond O1-H···N19 1.75 Å,4.3

**O/N=C\c1ncc2scnc2c1Cl**

conformer,shape,relative energy (kJ/mol)
1,H14-O1-N2-C3 0°; N2-C3-C4-N5 0°; hydrogen bond O1-H···N5 1.75 Å,0.0
2,H14-O1-N2-C3 -180°; N2-C3-C4-N5 -119°,12.6
3,H14-O1-N2-C3 -179°; N2-C3-C4-N5 -61°,16.2